**Geometry, computed (isolated molecules, Å, at the energy minimum)**

17
C6H8O2S
C -1.045 -0.546 3.220
C 0.967 1.521 -3.414
H -2.069 -0.219 3.043
H -0.349 0.288 3.173
C 1.159 0.700 -2.216
O 0.879 -1.974 2.107
H -0.861 0.799 -1.669
C -0.809 -0.671 0.579
H 1.200 -0.802 0.054
S -0.575 -1.748 1.967
O 1.857 1.825 -4.177
C 0.231 -0.396 -0.217
H -1.822 -0.339 0.386
C 0.121 0.411 -1.413
H 2.160 0.341 -2.012
H -0.070 1.860 -3.590
H -0.975 -1.052 4.180

Structure: C[S@](=O)/C=C/C=C/C=O